**Proton affinities of CC=CC(=O)CS (computed, gas phase, 298.15 K, ±0.019 eV)**

ion formed: atom | proton affinity (eV)
CC=CC(=[OH+])CS: O | 9.028